Calculated positions (nm) and forces (kJ/mol/nm, ±9), distorted molecules. Atoms in the order of the SMILES, hydrogens last

COc1cc(-c2ccccc2)on1:

Energy above the relaxed shape: 34.3 kJ/mol

atom x y z Fx Fy Fz
C1 -0.0163 -0.2097 -0.4188 514 45 41
O2 -0.0152 -0.2393 -0.2781 -4 -739 -1676
C3 -0.0090 -0.1329 -0.2061 -140 1812 3894
C4 -0.0102 -0.1372 -0.0600 40 -1553 -652
C5 -0.0015 -0.0078 -0.0255 86 -185 1617
C6 0.0054 0.0595 0.1040 -361 -8 -271
C7 0.0125 0.1982 0.1081 131 1085 946
C8 0.0178 0.2664 0.2309 -59 -1492 -117
C9 0.0160 0.1908 0.3498 -88 2040 -408
C10 0.0084 0.0553 0.3439 -365 -2206 1474
C11 -0.0015 -0.0119 0.2229 626 -277 -76
O12 0.0029 0.0705 -0.1311 -105 341 -892
N13 -0.0048 -0.0079 -0.2447 200 -195 -1669
H14 0.0771 -0.1561 -0.4480 -706 -504 184
H15 -0.0267 -0.3066 -0.4638 190 -201 -438
H16 -0.1026 -0.1489 -0.4424 -83 204 -38
H17 -0.0155 -0.2280 0.0027 64 864 -499
H18 0.0137 0.2592 0.0198 18 -175 -393
H19 0.0232 0.3733 0.2330 -3 308 35
H20 0.0147 0.2451 0.4436 155 -236 56
H21 0.0056 -0.0067 0.4385 55 875 -1141
H22 -0.0022 -0.1205 0.2209 -167 199 25

C#C/C=C/C=C/C#C:

Energy above the relaxed shape: 276.8 kJ/mol

atom x y z Fx Fy Fz
C1 0.0133 -0.3233 0.2700 -161 1624 -3038
C2 0.0200 -0.2546 0.1625 49 -3465 4376
C3 0.0441 -0.1834 0.0476 -3723 7215 3162
C4 -0.0030 -0.0323 0.0480 235 -9261 4039
C5 0.0164 0.0369 -0.0648 -2136 2849 3108
C6 -0.0311 0.1590 -0.0530 -1843 6532 -1080
C7 -0.0245 0.2539 -0.1698 396 -988 1616
C8 -0.0022 0.3351 -0.2576 -516 3 -1206
H9 -0.0082 -0.3914 0.3535 243 868 -883
H10 0.1003 -0.2108 -0.0289 2229 -1517 -3079
H11 -0.0718 -0.0127 0.1416 1590 294 -2201
H12 0.0630 0.0120 -0.1467 2292 -1820 -3922
H13 -0.0796 0.2153 0.0422 1157 -2012 -2116
H14 -0.0049 0.3859 -0.3550 186 -322 1223

COC(=O)/C=C\c1cccc(CCO)c1:

Energy above the relaxed shape: 33.6 kJ/mol

atom x y z Fx Fy Fz
C1 0.1167 -0.3626 0.0857 -248 -1681 464
O2 0.0937 -0.2667 0.1874 282 -43 534
C3 0.0018 -0.1763 0.1575 -45 1256 801
O4 -0.0602 -0.1748 0.0547 -390 -155 -628
C5 -0.0134 -0.0762 0.2698 800 -3105 391
C6 -0.0467 0.0489 0.2582 -437 2404 -661
C7 -0.0620 0.1221 0.1300 -1040 724 66
C8 -0.1726 0.2106 0.1107 875 -1317 1211
C9 -0.1930 0.2680 -0.0123 -2000 2025 1081
C10 -0.1064 0.2489 -0.1135 1696 -671 -2575
C11 0.0051 0.1649 -0.0998 333 -190 806
C12 0.0981 0.1283 -0.2120 -765 71 -1076
C13 0.0618 -0.0086 -0.2747 -426 -47 -510
O14 0.0839 -0.1201 -0.1898 -173 244 216
C15 0.0281 0.1065 0.0258 -123 -250 -445
H16 0.0237 -0.4204 0.0680 548 301 59
H17 0.1958 -0.4316 0.1235 -610 714 -323
H18 0.1446 -0.3143 -0.0049 330 277 -656
H19 0.0066 -0.1220 0.3671 -152 337 -243
H20 -0.0607 0.1086 0.3478 -9 -115 13
H21 -0.2391 0.2261 0.1958 40 85 -383
H22 -0.2744 0.3440 -0.0243 636 -958 83
H23 -0.1207 0.2943 -0.2127 -105 -71 583
H24 0.2021 0.1230 -0.1813 40 171 145
H25 0.0866 0.2027 -0.2945 269 -385 536
H26 0.1227 -0.0248 -0.3655 -53 52 534
H27 -0.0434 -0.0078 -0.3111 451 112 355
H28 0.0165 -0.1229 -0.1195 263 63 -383
H29 0.1130 0.0401 0.0381 11 154 7